Bond dissociation enthalpy by substituent (computed, isolated molecules, 298.15 K, ±3 kJ/mol)

| substituent | molecule | product | bond dissociation enthalpy (kJ/mol) |
| --- | --- | --- | --- |
| tert-butyl | COC(=O)c1ccc2ccc(C(C)(C)C)nc2c1 | COC(=O)c1ccc2c[c]c(C(C)(C)C)nc2c1 + [H] | 467 |
| vinyl | C=Cc1ccc2ccc(C(=O)OC)cc2n1 | C=Cc1[c]cc2ccc(C(=O)OC)cc2n1 + [H] | 469 |
| amino | COC(=O)c1ccc2ccc(N)nc2c1 | COC(=O)c1ccc2c[c]c(N)nc2c1 + [H] | 471 |
| trifluoromethyl | COC(=O)c1ccc2ccc(C(F)(F)F)nc2c1 | COC(=O)c1ccc2c[c]c(C(F)(F)F)nc2c1 + [H] | 479 |
| carboxy | COC(=O)c1ccc2ccc(C(=O)O)nc2c1 | COC(=O)c1ccc2c[c]c(C(=O)O)nc2c1 + [H] | 486 |